Computed isomers (gas phase, 298.15 K)

C9H15BClNO2S (±0.2 kcal/mol)

isomer,enthalpy above the lowest of these (kcal/mol)
C#C[C@@H]1C[C@@H](Cl)N[C@@](B(O)O)(C(C)C)S1,1.2
C#C[C@@H]1C[C@H](Cl)N[C@](B(O)O)(C(C)C)S1,1.4
C#C[C@@H]1C[C@H](Cl)N[C@@](B(O)O)(C(C)C)S1,3.1
C#C[C@@H]1C[C@@H](Cl)N[C@](B(O)O)(C(C)C)S1,0.0

C9H21NOSi (±0.2 kcal/mol)

isomer,enthalpy above the lowest of these (kcal/mol)
COC/C=C/N(C)C[Si](C)(C)C,0.0
COC/C=C\N(C)C[Si](C)(C)C,4.1

C6H12BO2P (±0.2 kcal/mol)

isomer,enthalpy above the lowest of these (kcal/mol)
CP(C)/C=C/C=C\B(O)O,1.7
CP(C)/C=C/C=C/B(O)O,0.0
CP(C)/C=C\C=C/B(O)O,2.5
CP(C)/C=C\C=C\B(O)O,0.8

C10H18O3 (±0.6 kcal/mol)

isomer,enthalpy above the lowest of these (kcal/mol)
C=C(C)CC(=O)O[C@@H](C)CCOC,25.8
COC(=O)[C@@H]1C[C@@H](C(C)(C)C)CO1,14.1
CC(C)(C)C[C@@H](CC=O)CC(=O)O,0.0

C8H7F3 (±0.5 kcal/mol)

isomer,enthalpy above the lowest of these (kcal/mol)
FCc1ccc(C(F)F)cc1,17.6
FC(F)(F)Cc1ccccc1,0.0
FC(F)[C@@H](F)c1ccccc1,16.3
FCc1cccc(C(F)F)c1,17.6
FC[C@@H](F)c1ccc(F)cc1,22.7
CC#CC=C=CCC(F)(F)F,76.1

C17H26FN3O2 (±1 kcal/mol)

isomer,enthalpy above the lowest of these (kcal/mol)
C#C[C@@]1(NC(=O)CN)[C@@H](F)C[C@@H]2CCC[C@H]3CCC[C@H](NO)[C@]321,80.4
COC(=O)c1nc([C@@H](C)[C@]2(C(C)C)CCCC[C@H]2F)cnc1N,0.0

C11H16N2O7S2 (±0.3 kcal/mol)

isomer,enthalpy above the lowest of these (kcal/mol)
COC(=O)N[C@@H](O)[C@@H](c1ccccc1S(C)(=O)=O)S(N)(=O)=O,0.0
COC(=O)N[C@@H](O)[C@H](c1ccccc1S(C)(=O)=O)S(N)(=O)=O,2.6

C6H14N2O4S (±0.6 kcal/mol)

isomer,enthalpy above the lowest of these (kcal/mol)
CN(C)COC(=O)NCS(C)(=O)=O,2.1
CC(C)(C)CS(=O)(=O)NC[N+](=O)[O-],61.1
CO[C@@]1(O)CCC[C@H](S(N)(=O)=O)N1,0.0